# Conformers of C[Si](C)(C)CC(=O)/N=C\OC(F)(F)F, calculated (gas phase, atoms numbered as in the SMILES, hydrogens last, ±0.1 kcal/mol)

conformer: shape, ΔE (kcal/mol)
1: C1-Si2-C5-C6 -66°; Si2-C5-C6-O7 -87°; C5-C6-N8-C9 101°; N8-C9-O10-C11 179°; C9-O10-C11-F12 -60°, 0.00
2: C1-Si2-C5-C6 -176°; Si2-C5-C6-O7 -82°; C5-C6-N8-C9 102°; N8-C9-O10-C11 -180°; C9-O10-C11-F12 60°, 0.02
3: C1-Si2-C5-C6 71°; Si2-C5-C6-O7 93°; C5-C6-N8-C9 -98°; N8-C9-O10-C11 -179°; C9-O10-C11-F12 61°, 0.02
4: C1-Si2-C5-C6 -78°; Si2-C5-C6-O7 -96°; C5-C6-N8-C9 98°; N8-C9-O10-C11 180°; C9-O10-C11-F12 60°, 0.07
5: C1-Si2-C5-C6 168°; Si2-C5-C6-O7 -93°; C5-C6-N8-C9 -113°; N8-C9-O10-C11 179°; C9-O10-C11-F12 -60°, 0.17